Tautomers, computed (gas phase, 298.15 K, from a machine-learned potential, ±3 kJ/mol)

tautomer A: tautomer B; ΔH (A to B) (kJ/mol); ΔG (A to B) (kJ/mol); B at equilibrium (%)
- O=NCC1COCS1: ON=CC1COCS1; -65.7; -64.7; >99
- O=NCC1CSCN1: ON=CC1CSCN1; -63.5; -62.0; >99
- O=NCCC(c1ncc[nH]1)C1CCCCC1: ON=CCC(c1ncc[nH]1)C1CCCCC1; -67.8; -65.5; >99
- ON=CCC(=C1NC=CN1)C1CCCCC1: ON=CCC(c1ncc[nH]1)C1CCCCC1; -106.2; -105.0; >99
- O=NCCC(=C1NC=CN1)C1CCCCC1: ON=CCC(c1ncc[nH]1)C1CCCCC1; -182.2; -178.4; >99